Calculated reaction thermochemistry (isolated molecules, 298.15 K, ±0.03 eV)

reaction,type,heat of reaction (eV),ΔG (eV)
CCc1nc(C)cc(S(C)(=O)=O)n1 + ClCl (chlorine) ⇌ Cc1cc(S(C)(=O)=O)nc(C(C)Cl)n1 + Cl (hydrogen chloride),chlorination of a saturated carbon,-1.237,-1.196
NC1=CC1C1CC1 + ClCl (chlorine) ⇌ NC1=CC1C1(Cl)CC1 + Cl (hydrogen chloride),chlorination of a saturated carbon,-1.408,-1.372
CP(C)c1ncon1 + O[N+](=O)[O-] (nitric acid) ⇌ CP(C)c1noc([N+](=O)[O-])n1 + O (water),nitration of the aromatic ring with nitric acid,-0.678,-0.623